## Computed enthalpies of isomers (gas phase, 298.15 K, ±1 kJ/mol)

### C8H13NO3

| isomer | enthalpy above the lowest of these (kJ/mol) |
| --- | --- |
| NC(=O)[C@@H]1CC[C@@H](C(=O)O)CC1 | 0 |
| NC(=O)[C@@H]1CC[C@H](C(=O)O)CC1 | 4 |

### C8H14ClN3O2SSi

| isomer | enthalpy above the lowest of these (kJ/mol) |
| --- | --- |
| CC[Si@](CCl)(c1cnnnc1S)[C@@H](O)CO | 0 |
| CC[Si@](CCl)(c1cnnnc1S)[C@H](O)CO | 2 |

### C9H15NO2S

| isomer | enthalpy above the lowest of these (kJ/mol) |
| --- | --- |
| C1CO[C@H]2O[C@H]3CNC[C@H]3[C@@H]2SC1 | 0 |
| C1CO[C@H]2O[C@H]3CNC[C@@H]3[C@H]2SC1 | 49 |
| C1CO[C@H]2O[C@@H]3CNC[C@H]3[C@H]2SC1 | 52 |
| C1CO[C@H]2O[C@H]3CNC[C@@H]3[C@@H]2SC1 | 76 |